**Proton affinities (computed, isolated molecules, 298.15 K, ±0.5 kcal/mol)**

O=C(NCO)OCO

| ion formed | atom | proton affinity (kcal/mol) |
| --- | --- | --- |
| OCNC(=[OH+])OCO | O | 203.5 |
| O=C(NCO)[OH+]CO | O | 181.9 |

O=C(NCO)OCS

| ion formed | atom | proton affinity (kcal/mol) |
| --- | --- | --- |
| OCNC(=[OH+])OCS | O | 204.4 |
| O=C(NCO)OC[SH2+] | S | 186.5 |
| O=C(NCO)[OH+]CS | O | 183.9 |

O=C(NCS)OCBr

| ion formed | atom | proton affinity (kcal/mol) |
| --- | --- | --- |
| [OH+]=C(NCS)OCBr | O | 201.1 |
| O=C(NC[SH2+])OCBr | S | 189.6 |
| O=C(NCS)[OH+]CBr | O | 176.9 |